**Proton affinities, computed (isolated molecules, 298.15 K, ±2 kJ/mol)**

CC(C)C1C=CCCC1CO:

ion formed: atom; proton affinity (kJ/mol)
CC(C)C1C=CCCC1C[OH2+]: O; 837

C=CC(C1CC1)S(C)=O:

C=CC(C1CC1)S(C)=[OH+]: O; 912

CCNC1(C#N)CC1S:

CC[NH2+]C1(C#N)CC1S: N; 893
CCNC1(C#[NH+])CC1S: N; 821

CCCC=CC(=O)CCN:

CCCC=CC(=O)CC[NH3+]: N; 962

C=CC(OC(=O)C[SiH3])S(C)(=O)=O:

C=CC(OC(=[OH+])C[SiH3])S(C)(=O)=O: O; 855
C=CC(OC(=O)C[SiH3])S(C)(=O)=[OH+]: O; 849
C=CC([OH+]C(=O)C[SiH3])S(C)(=O)=O: O; 771